**Conformers (calculated, gas phase, atoms numbered as in the SMILES, hydrogens last, ±0.004 eV)**

CCO[C@@H](Cc1cnn(/C=N\O)n1)[C@@]1(F)CC[C@@H]2CCC[C@@]21NO:

conformer: shape | relative energy (eV)
1: C1-C2-O3-C4 179°; C2-O3-C4-C5 129°; O3-C4-C5-C6 -58°; C4-C5-C6-C7 96°; N8-N9-C10-N11 -178°; hydrogen bond O12-H···N13 1.81 Å; hydrogen bond N23-H···O3 2.17 Å | 0.000
2: C1-C2-O3-C4 177°; C2-O3-C4-C5 130°; O3-C4-C5-C6 -164°; C4-C5-C6-C7 52°; N8-N9-C10-N11 -179°; hydrogen bond O12-H···N13 1.81 Å; hydrogen bond N23-H···O3 2.20 Å | 0.087
3: C1-C2-O3-C4 -176°; C2-O3-C4-C5 -54°; O3-C4-C5-C6 -60°; C4-C5-C6-C7 24°; N8-N9-C10-N11 1°; hydrogen bond O12-H···N8 1.80 Å | 0.098
4: C1-C2-O3-C4 179°; C2-O3-C4-C5 141°; O3-C4-C5-C6 -158°; C4-C5-C6-C7 48°; N8-N9-C10-N11 -1°; hydrogen bond O12-H···N8 1.82 Å; hydrogen bond N23-H···O3 2.23 Å | 0.132
5: C1-C2-O3-C4 67°; C2-O3-C4-C5 81°; O3-C4-C5-C6 -81°; C4-C5-C6-C7 -54°; N8-N9-C10-N11 180°; hydrogen bond O12-H···N13 1.81 Å | 0.135

C=CC[C@@H](CN)CP(C)C:

1: C1-C2-C3-C4 -117°; C2-C3-C4-C5 66°; C3-C4-C5-N6 69°; C4-C5-N6-H19 82°; C3-C4-C7-P8 -174° | 0.000
2: C1-C2-C3-C4 -115°; C2-C3-C4-C5 67°; C3-C4-C5-N6 64°; C4-C5-N6-H19 75°; C3-C4-C7-P8 73° | 0.034
3: C1-C2-C3-C4 120°; C2-C3-C4-C5 171°; C3-C4-C5-N6 71°; C4-C5-N6-H19 -52°; C3-C4-C7-P8 -175° | 0.043
4: C1-C2-C3-C4 109°; C2-C3-C4-C5 60°; C3-C4-C5-N6 60°; C4-C5-N6-H19 71°; C3-C4-C7-P8 72° | 0.060
5: C1-C2-C3-C4 -114°; C2-C3-C4-C5 -60°; C3-C4-C5-N6 -59°; C4-C5-N6-H19 75°; C3-C4-C7-P8 165° | 0.062